Distorted molecules, computed positions (Å) and forces (eV/Å, ±0.009). Atoms in the order of the SMILES, hydrogens last

**N/C=N\CCO**

Energy above the relaxed shape: 0.209 eV

atom x y z Fx Fy Fz
N1 -1.383 1.794 0.602 -0.386 -1.572 0.582
C2 -0.241 1.710 -0.105 1.849 -1.157 -0.542
N3 0.505 0.663 -0.313 -1.459 1.064 0.359
C4 -0.044 -0.561 0.241 2.024 -0.770 1.552
C5 0.951 -1.692 -0.082 0.790 1.773 0.371
O6 1.181 -1.750 -1.457 0.253 1.265 -1.063
H7 -1.928 2.594 0.468 -0.753 1.045 -0.100
H8 -1.897 0.938 0.784 0.221 0.429 -0.026
H9 0.123 2.653 -0.458 0.153 0.414 -0.260
H10 -0.983 -0.845 -0.141 -1.398 -0.110 -0.730
H11 -0.126 -0.530 1.363 -0.030 0.232 -0.756
H12 0.592 -2.634 0.244 -0.343 -0.919 0.289
H13 1.914 -1.452 0.430 -0.621 -0.261 -0.036
H14 1.373 -0.806 -1.717 -0.300 -1.433 0.360

Bond to hydrogen, length, relaxed length, force on H away from its neighbour:
N1–H7 0.977 1.003 1.289
N1–H8 1.015 1.003 -0.478
C2–H9 1.071 1.084 0.502
C4–H10 1.053 1.098 1.541
C4–H11 1.125 1.097 -0.745
C5–H12 1.059 1.089 1.022
C5–H13 1.117 1.093 -0.608
O6–H14 0.998 0.963 -1.507

**C=C[C@@H](OC/C=C/Cl)C1CC1**

Energy above the relaxed shape: 0.383 eV

atom x y z Fx Fy Fz
C1 0.706 1.673 1.708 -0.776 0.199 0.275
C2 1.279 0.885 0.793 -1.113 0.415 0.887
C3 0.534 -0.184 0.072 0.039 -0.759 0.034
O4 0.629 -0.032 -1.322 0.274 0.205 -1.357
C5 -0.005 1.125 -1.857 -0.037 0.557 1.115
C6 -1.495 1.029 -1.783 -0.854 0.513 0.629
C7 -2.227 1.921 -1.075 -0.315 -1.835 -1.089
Cl8 -3.982 1.768 -0.984 0.789 0.214 0.027
C9 1.093 -1.555 0.377 0.663 -0.565 -0.186
C10 0.622 -2.306 1.593 -2.992 2.383 -1.587
C11 0.184 -2.763 0.202 3.157 -0.909 0.732
H12 1.235 2.436 2.275 0.106 -0.245 -0.237
H13 -0.372 1.601 1.946 0.682 -0.099 -0.258
H14 2.316 0.996 0.607 0.877 -0.071 -0.364
H15 -0.529 -0.206 0.323 -0.071 0.276 0.468
H16 0.338 2.030 -1.317 -0.176 -0.312 -0.149
H17 0.292 1.256 -2.881 0.356 -0.364 -0.435
H18 -1.975 0.181 -2.288 0.137 0.460 0.200
H19 -1.811 2.715 -0.506 0.154 0.568 0.297
H20 2.162 -1.705 0.112 -0.902 0.242 0.122
H21 1.307 -2.821 2.130 1.829 -1.650 1.400
H22 -0.154 -1.783 2.187 0.608 -0.459 -0.328
H23 0.694 -3.701 -0.156 -0.918 1.183 0.223
H24 -0.783 -2.553 -0.113 -1.516 0.055 -0.422

Bond to hydrogen, length, relaxed length, force on H away from its neighbour:
C1–H12 1.088 1.080 -0.244
C1–H13 1.106 1.084 -0.714
C2–H14 1.059 1.085 0.915
C3–H15 1.092 1.098 0.171
C5–H16 1.108 1.094 -0.382
C5–H17 1.074 1.089 0.469
C6–H18 1.098 1.083 -0.507
C7–H19 1.062 1.081 0.644
C9–H20 1.112 1.082 -0.929
C10–H21 1.011 1.079 2.822
C10–H22 1.108 1.079 -0.818
C11–H23 1.126 1.079 -1.472
C11–H24 1.038 1.079 1.551

**FC(F)/C=C/C=C/c1ccc(Cl)cc1**

Energy above the relaxed shape: 0.406 eV

atom x y z Fx Fy Fz
F1 2.024 4.435 2.790 -0.199 0.879 0.117
C2 1.698 3.207 3.196 1.962 -2.732 -0.038
F3 1.143 3.249 4.437 -0.277 0.528 -0.158
C4 0.775 2.541 2.209 -0.590 1.747 1.488
C5 1.081 1.410 1.598 0.115 -0.170 -0.482
C6 0.213 0.783 0.642 -0.221 -1.295 -0.440
C7 0.548 -0.369 0.005 -0.769 0.178 -0.365
C8 -0.248 -1.151 -0.978 -1.908 3.049 1.080
C9 0.258 -2.279 -1.505 -0.450 -2.039 -0.934
C10 -0.505 -3.076 -2.408 0.677 0.098 0.226
C11 -1.754 -2.664 -2.811 0.338 1.271 1.117
Cl12 -2.704 -3.566 -3.886 -0.322 -0.467 -0.508
C13 -2.288 -1.451 -2.286 0.893 -0.366 0.240
C14 -1.582 -0.698 -1.369 1.735 -1.336 -0.359
H15 2.690 2.620 3.338 -1.544 0.856 -0.412
H16 -0.194 3.070 2.142 0.550 -0.528 -0.332
H17 2.046 0.966 1.783 0.201 -0.157 -0.005
H18 -0.773 1.211 0.510 0.046 0.143 -0.100
H19 1.502 -0.807 0.205 0.600 -0.080 0.200
H20 1.199 -2.653 -1.142 0.291 -0.045 -0.162
H21 -0.083 -4.006 -2.773 -0.124 0.114 -0.012
H22 -3.237 -1.126 -2.617 -0.853 0.205 -0.275
H23 -1.973 0.228 -0.995 -0.151 0.149 0.114

Bond to hydrogen, length, relaxed length, force on H away from its neighbour:
C2–H15 1.161 1.088 -1.802
C4–H16 1.106 1.084 -0.714
C5–H17 1.078 1.086 0.244
C6–H18 1.083 1.084 0.027
C7–H19 1.069 1.086 0.606
C9–H20 1.076 1.082 0.216
C10–H21 1.085 1.079 -0.142
C13–H22 1.056 1.080 0.916
C14–H23 1.072 1.081 0.223

**C#C[C@@H]1CC[C@H](C=O)C1**

Energy above the relaxed shape: 0.234 eV

atom x y z Fx Fy Fz
C1 0.813 -2.800 1.960 -0.247 0.438 -0.495
C2 0.366 -2.059 1.120 0.444 -0.485 0.683
C3 -0.172 -1.152 0.152 -1.487 -0.145 -1.486
C4 0.817 -0.537 -0.834 2.054 -1.461 0.129
C5 0.051 0.546 -1.525 0.297 0.602 -0.683
C6 -0.735 1.208 -0.376 -0.827 -1.719 0.171
C7 -0.064 2.427 0.089 1.130 1.428 0.632
O8 0.424 2.578 1.197 -0.382 0.007 -0.809
C9 -0.847 0.074 0.727 -0.587 1.541 0.388
H10 1.201 -3.437 2.695 0.228 -0.389 0.413
H11 -0.975 -1.695 -0.422 0.818 0.258 0.236
H12 1.267 -1.308 -1.518 -0.505 0.730 0.504
H13 1.684 -0.148 -0.230 -0.793 -0.070 -0.563
H14 -0.643 0.109 -2.254 0.160 0.141 0.161
H15 0.720 1.248 -2.071 -0.503 -0.358 0.323
H16 -1.721 1.474 -0.744 -0.188 0.265 -0.033
H17 0.050 3.258 -0.680 -0.207 -0.684 0.558
H18 -0.283 0.437 1.588 -0.153 -0.107 0.067
H19 -1.902 -0.085 1.037 0.747 0.008 -0.195

Bond to hydrogen, length, relaxed length, force on H away from its neighbour:
C1–H10 1.047 1.062 0.611
C3–H11 1.127 1.094 -0.828
C4–H12 1.125 1.089 -1.009
C4–H13 1.126 1.092 -0.937
C5–H14 1.097 1.090 -0.264
C5–H15 1.113 1.090 -0.687
C6–H16 1.086 1.091 0.247
C7–H17 1.138 1.107 -0.897
C9–H18 1.091 1.089 -0.062
C9–H19 1.111 1.088 -0.765

**Clc1ccc([C@@H]2[C@@H]3CCC[C@@H]32)cc1**

Energy above the relaxed shape: 1.424 eV

atom x y z Fx Fy Fz
Cl1 -0.462 2.441 4.428 0.145 0.098 -0.482
C2 -0.597 1.763 2.839 -2.372 -3.239 3.108
C3 -1.268 0.560 2.665 -0.443 -0.584 0.591
C4 -1.375 0.026 1.387 -0.046 -0.075 0.031
C5 -0.821 0.674 0.283 -0.163 -0.472 -0.818
C6 -1.005 0.132 -1.092 -0.054 -0.117 0.021
C7 -0.643 -1.276 -1.493 -0.030 -0.014 -0.027
C8 0.314 -2.076 -0.619 -0.006 -0.019 -0.015
C9 1.715 -1.647 -1.079 -0.002 0.018 0.014
C10 1.554 -0.187 -1.529 0.011 -0.018 -0.009
C11 0.129 -0.101 -2.060 0.004 0.038 -0.017
C12 -0.155 1.882 0.490 -1.079 -3.020 -4.161
C13 -0.141 2.246 1.729 5.696 10.400 1.898
H14 -1.701 0.056 3.517 -0.060 -0.114 -0.026
H15 -1.902 -0.908 1.242 0.015 0.018 0.002
H16 -1.909 0.497 -1.567 -0.004 0.002 0.000
H17 -1.353 -1.811 -2.108 0.015 -0.001 0.000
H18 0.174 -1.848 0.438 -0.001 0.003 0.013
H19 0.152 -3.145 -0.744 0.003 0.004 0.001
H20 2.008 -2.253 -1.939 0.000 -0.001 0.002
H21 2.475 -1.773 -0.307 -0.001 -0.005 -0.008
H22 1.710 0.489 -0.688 0.003 0.005 0.005
H23 2.273 0.084 -2.300 0.004 0.003 0.001
H24 -0.024 0.214 -3.082 0.003 -0.012 0.015
H25 0.273 2.402 -0.357 0.047 0.172 0.342
H26 0.476 3.371 1.917 -1.689 -3.070 -0.480

Bond to hydrogen, length, relaxed length, force on H away from its neighbour:
C3–H14 1.080 1.080 0.057
C4–H15 1.082 1.082 -0.023
C6–H16 1.084 1.084 0.004
C7–H17 1.081 1.081 -0.009
C8–H18 1.090 1.090 0.013
C8–H19 1.088 1.088 -0.004
C9–H20 1.092 1.092 -0.001
C9–H21 1.091 1.091 -0.006
C10–H22 1.090 1.090 0.007
C10–H23 1.089 1.089 0.003
C11–H24 1.080 1.080 -0.018
C12–H25 1.082 1.082 -0.166
C13–H26 1.297 1.081 -3.537

**CC#CC1=CCC[C@@H]1c1ccc(OC)cc1**

Energy above the relaxed shape: 5.596 eV

atom x y z Fx Fy Fz
C1 0.552 2.046 3.868 4.085 5.094 -1.581
C2 1.028 1.055 2.958 2.013 -5.094 -4.122
C3 1.412 0.103 2.170 -2.792 6.491 5.297
C4 1.767 -0.826 1.256 3.855 -3.860 -0.741
C5 2.996 -1.519 1.251 -1.542 2.093 -1.752
C6 2.957 -2.559 0.101 5.598 1.267 0.851
C7 1.777 -2.253 -0.691 -3.784 -5.813 4.693
C8 0.874 -1.558 0.298 -3.051 1.649 0.168
C9 -0.065 -0.548 -0.435 -5.838 -12.168 7.184
C10 -1.520 -0.809 -0.376 4.381 3.688 -3.208
C11 -2.264 -0.009 -1.156 -3.119 1.896 -1.391
C12 -1.819 1.107 -1.947 5.008 0.226 2.280
O13 -2.534 2.056 -2.560 -0.407 -0.136 0.358
C14 -3.880 1.839 -2.500 -3.044 -3.451 1.651
C15 -0.448 1.419 -1.796 -1.162 -5.633 2.758
C16 0.406 0.413 -0.959 3.416 14.347 -7.987
H17 -0.413 1.951 4.113 -3.431 -0.717 1.434
H18 0.530 3.198 3.303 0.131 -3.061 1.094
H19 1.265 2.307 4.702 -1.001 -0.822 -0.594
H20 3.885 -1.262 1.836 -0.476 -0.253 -0.111
H21 3.166 -3.381 0.744 -0.963 -1.994 -0.341
H22 3.942 -2.555 -0.572 -1.796 0.299 1.414
H23 1.217 -3.207 -0.985 0.844 1.168 -0.043
H24 2.001 -1.765 -1.491 1.164 3.391 -4.707
H25 0.208 -2.258 0.920 0.989 0.659 -1.009
H26 -1.871 -1.613 0.063 -1.732 -3.582 2.315
H27 -3.356 -0.033 -1.193 0.268 -0.850 0.432
H28 -4.324 2.480 -3.153 -1.216 2.058 -1.643
H29 -4.156 0.795 -2.900 0.483 1.277 0.488
H30 -4.523 1.881 -1.476 2.188 0.258 -1.711
H31 0.035 2.191 -2.230 1.192 2.524 -1.306
H32 1.415 0.839 -0.822 -0.260 -0.954 -0.169

Bond to hydrogen, length, relaxed length, force on H away from its neighbour:
C1–H17 1.000 1.088 3.730
C1–H18 1.283 1.088 -3.232
C1–H19 1.128 1.089 -1.262
C5–H20 1.095 1.081 -0.505
C6–H21 1.064 1.094 1.145
C6–H22 1.193 1.090 -2.280
C7–H23 1.145 1.088 -1.375
C7–H24 0.963 1.091 5.896
C8–H25 1.149 1.096 -1.521
C10–H26 0.981 1.083 4.591
C11–H27 1.093 1.079 -0.264
C14–H28 1.017 1.084 2.883
C14–H29 1.152 1.093 -1.443
C14–H30 1.210 1.092 -2.602
C15–H31 1.009 1.080 3.064
C16–H32 1.104 1.083 -0.627

**O=C(O)OCF**

Energy above the relaxed shape: 0.655 eV

atom x y z Fx Fy Fz
O1 0.802 -0.096 1.341 0.063 -0.037 0.007
C2 0.090 0.618 0.696 0.149 -0.511 -0.365
O3 -0.374 1.809 1.073 -0.060 -0.010 -0.083
O4 -0.372 0.375 -0.542 -0.226 -0.087 -1.394
C5 -0.044 -0.873 -1.186 1.641 -0.892 10.790
F6 -0.919 -1.811 -0.601 0.479 0.633 -1.334
H7 -0.027 1.962 1.958 0.012 -0.022 0.028
H8 0.964 -1.174 -0.736 -1.138 0.361 -1.337
H9 -0.134 -0.803 -2.133 -0.919 0.566 -6.312

Bond to hydrogen, length, relaxed length, force on H away from its neighbour:
O3–H7 0.963 0.963 0.027
C5–H8 1.144 1.086 -1.623
C5–H9 0.954 1.084 6.395

**C=C(Cl)/C=C/C(N)=O**

Energy above the relaxed shape: 3.924 eV

atom x y z Fx Fy Fz
C1 1.350 2.619 0.746 0.144 -0.019 0.017
C2 0.318 1.819 0.460 -0.332 -0.277 -0.099
Cl3 -1.293 2.467 0.471 -0.006 0.047 0.013
C4 0.471 0.412 0.136 0.720 0.033 0.072
C5 -0.517 -0.440 -0.153 -3.380 4.263 0.732
C6 -0.530 -1.729 -0.458 17.291 -3.616 0.551
N7 -1.269 -2.639 -0.728 -7.932 -3.206 -1.417
O8 0.949 -2.291 -0.471 -5.618 2.314 0.085
H9 2.349 2.210 0.737 0.002 0.002 0.000
H10 1.211 3.661 0.987 -0.015 0.001 -0.008
H11 1.486 0.033 0.134 -0.033 -0.079 -0.023
H12 -1.549 -0.118 -0.163 -0.289 1.254 0.268
H13 -2.200 -2.273 -0.735 -1.361 -0.975 -0.326
H14 -1.114 -3.602 -0.961 0.809 0.258 0.134

Bond to hydrogen, length, relaxed length, force on H away from its neighbour:
C1–H9 1.080 1.080 0.001
C1–H10 1.079 1.079 0.001
C4–H11 1.083 1.083 -0.003
C5–H12 1.081 1.081 0.647
N7–H13 1.000 1.000 0.912
N7–H14 1.003 1.003 -0.154